Bond lengths and angles of O=C1N[C@H](B(O)O)[C@H]1c1ccccc1 (computed, gas phase, atoms numbered as in the SMILES, hydrogens last)

bond: length (Å)
O1=C2: 1.200
C2-N3: 1.380
N3-C4: 1.485
C4-B5: 1.576
B5-O6: 1.358
B5-O7: 1.359
C4-C8: 1.569
C8-C9: 1.500
C9:C10: 1.394
C10:C11: 1.392
C11:C12: 1.390
C12:C13: 1.392
C13:C14: 1.389
C8-C2: 1.539
C14:C9: 1.396

angle: value (degrees)
O1-C2-N3: 132.2
O1-C2-C8: 135.9
N3-C2-C8: 91.9
C2-N3-C4: 94.6
N3-C4-B5: 114.9
N3-C4-C8: 86.9
B5-C4-C8: 115.6
C4-B5-O6: 118.5
C4-B5-O7: 121.3
O6-B5-O7: 120.2
C4-C8-C9: 117.5
C4-C8-C2: 85.3
C9-C8-C2: 118.2
C8-C9-C10: 121.2